Proton affinities of CSSCC(F)F (calculated, gas phase, 298.15 K, ±0.019 eV):

ion formed: atom, proton affinity (eV)
C[SH+]SCC(F)F: S, 8.301
CS[SH+]CC(F)F: S, 8.092